## Interaction energies of [Br-] and c1ccc2ccccc2c1, Br···H, computed (gas phase, molecules kept rigid in the shapes that they have in contact, zero with the same shapes far apart, ±0.004 eV)

distance (Å): energy (eV)
- 2.31: -0.357
- 2.51: -0.437
- 2.71: -0.457
- 2.91: -0.445
- 3.11: -0.416
- 3.41: -0.362
- 3.71: -0.307
- 4.21: -0.228
- 4.71: -0.169
- 5.71: -0.093
- 6.71: -0.051
- 8.71: -0.023